Calculated enthalpies of homolysis (isolated molecules, 298.15 K, some bonds left out, machine-learned potential, ±0.02 eV)

O=CC=CCO

bond  radicals formed     enthalpy of homolysis (eV)
C-H   O=C[C]=CCO + [H]    4.836
C-H   O=CC=[C]CO + [H]    4.696
O-H   [O]CC=CC=O + [H]    4.589
C-C   [CH]=CC=O + [CH2]O  4.291
C-C   [CH]=O + [CH]=CCO   4.231
C-H   O=[C]C=CCO + [H]    3.918
C-O   [CH2]C=CC=O + [OH]  3.317
C-H   O=CC=C[CH]O + [H]   2.936

CP(C[Si](C)(C)C)c1nccs1

bond  radicals formed                    enthalpy of homolysis (eV)
C-H   CP(C[Si](C)(C)C)c1nc[c]s1 + [H]    5.130
C-H   CP(C[Si](C)(C)C)c1n[c]cs1 + [H]    4.934
C-H   [CH2][Si](C)(C)CP(C)c1nccs1 + [H]  4.392
C-H   [CH2]P(C[Si](C)(C)C)c1nccs1 + [H]  4.265
C-H   CP([CH][Si](C)(C)C)c1nccs1 + [H]   4.143
C-Si  C[Si](C)CP(C)c1nccs1 + [CH3]       4.051
C-Si  [CH2]P(C)c1nccs1 + C[Si](C)C       3.902
C-P   C[P]C[Si](C)(C)C + [c]1nccs1       3.773
C-P   C[P]c1nccs1 + [CH2][Si](C)(C)C     3.063
C-P   [CH3] + C[Si](C)(C)C[P]c1nccs1     2.988

CC(=O)OC(C)CCN

bond  radicals formed            enthalpy of homolysis (eV)
C-H   [CH2]C(CCN)OC(C)=O + [H]   4.466
C-O   C[C]=O + CC([O])CCN        4.399
C-H   CC(=O)OC(C)[CH]CN + [H]    4.396
N-H   CC(=O)OC(C)CC[NH] + [H]    4.366
C-H   C[C](CCN)OC(C)=O + [H]     4.320
C-H   [CH2]C(=O)OC(C)CCN + [H]   4.274
C-C   [CH3] + CC(CCN)O[C]=O      4.074
C-H   CC(=O)OC(C)C[CH]N + [H]    3.989
C-O   CC([O])=O + C[CH]CCN       3.979
C-C   CC(=O)O[CH]CCN + [CH3]     3.953
C-C   C[CH]OC(C)=O + [CH2]CN     3.935
C-N   [CH2]CC(C)OC(C)=O + [NH2]  3.777
C-C   [CH2]C(C)OC(C)=O + [CH2]N  3.675

CC(=O)CCCC(C)C

bond  radicals formed            enthalpy of homolysis (eV)
C-H   [CH2]C(C)CCCC(C)=O + [H]   4.411
C-H   CC(=O)CC[CH]C(C)C + [H]    4.305
C-H   CC(=O)C[CH]CC(C)C + [H]    4.280
C-H   C[C](C)CCCC(C)=O + [H]     4.193
C-H   [CH2]C(=O)CCCC(C)C + [H]   4.181
C-H   CC(=O)[CH]CCC(C)C + [H]    3.979
C-C   [CH2]CC(C)=O + [CH2]C(C)C  3.854
C-C   C[CH]CCCC(C)=O + [CH3]     3.825
C-C   [CH2]CCC(C)=O + C[CH]C     3.785
C-C   [CH3] + CC(C)CCC[C]=O      3.659
C-C   [CH2]C(C)=O + [CH2]CC(C)C  3.634
C-C   C[C]=O + [CH2]CCC(C)C      3.634

CCc1ccc(C(=O)OC)cn1

bond  radicals formed                 enthalpy of homolysis (eV)
C-H   CCc1c[c]c(C(=O)OC)cn1 + [H]     4.908
C-H   CCc1[c]cc(C(=O)OC)cn1 + [H]     4.902
C-C   CCc1cc[c]cn1 + CO[C]=O          4.701
C-H   CCc1ccc(C(=O)OC)[c]n1 + [H]     4.672
C-H   [CH2]Cc1ccc(C(=O)OC)cn1 + [H]   4.421
C-O   CCc1ccc([C]=O)cn1 + C[O]        4.374
C-C   [CH2]C + COC(=O)c1cc[c]nc1      4.319
C-H   [CH2]OC(=O)c1ccc(CC)nc1 + [H]   4.307
C-O   CCc1ccc(C([O])=O)cn1 + [CH3]    3.832
C-H   C[CH]c1ccc(C(=O)OC)cn1 + [H]    3.766
C-C   [CH3] + [CH2]c1ccc(C(=O)OC)cn1  3.408

OC(O)(S)CC(F)F

bond  radicals formed          enthalpy of homolysis (eV)
C-F   OC(O)(S)C[CH]F + [F]     5.235
C-H   OC(O)(S)[CH]C(F)F + [H]  4.490
C-H   OC(O)(S)C[C](F)F + [H]   4.464
C-C   [CH2]C(O)(O)S + F[CH]F   4.128
C-O   [OH] + O[C](S)CC(F)F     4.116
S-H   OC(O)([S])CC(F)F + [H]   3.855
C-C   O[C](O)S + [CH2]C(F)F    3.817
C-S   O[C](O)CC(F)F + [SH]     3.048